Computed reaction enthalpies from bond strengths (gas phase, 298.15 K, bond dissociation enthalpies in kJ/mol, machine-learned potential, ±2 kJ/mol)

CC(=O)OC(CCCO)C1CC1 + N → CC(=O)OC(CN)C1CC1 + CCO: ΔH 41 kJ/mol
  broken: C-C in CC(=O)OC(CCCO)C1CC1 384, N-H in N 449
  formed: C-N in CC(=O)OC(CN)C1CC1 366, C-H in CCO 426